# Electron affinities of radicals (computed, gas phase, 298.15 K, from a machine-learned potential, ±3 kJ/mol)

radical	anion	electron affinity (kJ/mol)
[CH2]S(=O)(=O)c1ccc2ccc(C(=O)OC)cc2n1	[CH2-]S(=O)(=O)c1ccc2ccc(C(=O)OC)cc2n1	251.6
COC(=O)c1ccc2ccc([S])cc2n1	COC(=O)c1ccc2ccc([S-])cc2n1	270.3
COC(=O)c1ccc2ccc([S])nc2c1	COC(=O)c1ccc2ccc([S-])nc2c1	289.8
COc1ccc2ccc(C([O])=O)cc2n1	COc1ccc2ccc(C(=O)[O-])cc2n1	357.3